Reaction enthalpies from bond strengths, calculated (isolated molecules, 298.15 K, bond dissociation enthalpies in kcal/mol, from a machine-learned potential, ±0.5 kcal/mol):

N#Cc1ccc(C(F)Cc2ccncc2)cc1 + ClCl -> N#Cc1ccc(C(F)Cc2ccncc2Cl)cc1 + Cl
Broken: C-H in N#Cc1ccc(C(F)Cc2ccncc2)cc1 113.1, Cl-Cl in ClCl 57.8
Formed: C-Cl in N#Cc1ccc(C(F)Cc2ccncc2Cl)cc1 97.1, H-Cl in Cl 103.0
ΔH = 170.9 - 200.1 = -29.2 kcal/mol

NC(=O)CC(F)OC(F)(F)F + C -> COC(F)(F)F + NC(=O)CCF
Broken: O-C in NC(=O)CC(F)OC(F)(F)F 103.6, C-H in C 104.7
Formed: O-C in COC(F)(F)F 97.3, C-H in NC(=O)CCF 99.8
ΔH = 208.3 - 197.1 = 11.2 kcal/mol

NCC(F)Cc1ccc(F)cc1 + ClCl -> NCC(F)Cc1ccc(F)c(Cl)c1 + Cl
Broken: C-H in NCC(F)Cc1ccc(F)cc1 115.2, Cl-Cl in ClCl 57.8
Formed: C-Cl in NCC(F)Cc1ccc(F)c(Cl)c1 97.6, H-Cl in Cl 103.0
ΔH = 173.0 - 200.6 = -27.6 kcal/mol

NCC(F)Cl + Br -> FC(Cl)Br + CN
Broken: C-C in NCC(F)Cl 86.1, Br-H in Br 87.2
Formed: C-Br in FC(Cl)Br 65.1, C-H in CN 92.7
ΔH = 173.3 - 157.8 = 15.5 kcal/mol

NCCC(F)S + O -> NCO + CC(F)S
Broken: C-C in NCCC(F)S 82.8, O-H in O 118.6
Formed: C-O in NCO 92.4, C-H in CC(F)S 102.1
ΔH = 201.4 - 194.5 = 6.9 kcal/mol